One bond to hydrogen stretched or pressed, calculated positions (Å) and forces (eV/Å, ±0.009). Atoms in the order of the SMILES, hydrogens last

molecule                bond    relaxed length (Å)  length (Å)  force on H, away from its neighbour (eV/Å)  energy above the relaxed shape (eV)
NC[C@H](CCO)CCc1ccccc1  C5–H22  1.098               1.011       3.483                                       0.139

# NC[C@H](CCO)CCc1ccccc1

atom  x (Å)   y (Å)   z (Å)   Fx (eV/Å)  Fy (eV/Å)  Fz (eV/Å)
N1    0.947   -2.602  1.637   0.008      0.035      -0.041
C2    1.723   -1.446  1.166   -0.021     -0.004     0.010
C3    0.978   -0.655  0.090   -0.014     -0.016     0.003
C4    0.981   -1.319  -1.291  0.108      -0.017     -0.079
C5    0.216   -2.628  -1.442  2.946      -0.266     -1.310
O6    0.868   -3.747  -0.888  0.083      -0.092     0.071
C7    1.585   0.749   0.012   0.007      0.006      0.003
C8    0.795   1.760   -0.827  0.006      -0.007     -0.004
C9    -0.607  1.954   -0.316  0.007      -0.005     -0.021
C10   -1.702  1.391   -0.969  0.005      -0.018     -0.030
C11   -2.990  1.538   -0.464  -0.022     -0.010     -0.003
C12   -3.202  2.255   0.708   0.015      0.006      -0.004
C13   -2.118  2.827   1.367   0.020      -0.008     -0.014
C14   -0.834  2.675   0.857   -0.019     0.023      0.037
H15   1.454   -3.092  2.361   0.016      -0.020     0.028
H16   0.081   -2.284  2.052   -0.018     0.003      0.014
H17   1.970   -0.767  1.988   0.000      -0.002     0.001
H18   2.664   -1.820  0.758   0.014      -0.004     -0.008
H19   -0.064  -0.551  0.420   0.000      0.006      0.012
H20   0.545   -0.618  -2.007  0.001      0.012      0.003
H21   2.016   -1.486  -1.608  -0.011     0.022      0.012
H22   -0.711  -2.520  -1.054  -3.184     0.344      1.371
H23   0.096   -2.841  -2.504  0.074      0.001      -0.050
H24   0.870   -3.596  0.074   -0.003     -0.013     -0.039
H25   2.604   0.678   -0.380  -0.005     0.000      -0.002
H26   1.669   1.149   1.026   0.001      0.005      0.003
H27   1.325   2.714   -0.801  0.000      0.001      -0.001
H28   0.764   1.451   -1.872  -0.003     0.002      0.003
H29   -1.546  0.831   -1.884  0.000      0.017      0.023
H30   -3.827  1.095   -0.987  0.009      0.005      0.008
H31   -4.202  2.373   1.100   -0.011     -0.001     0.003
H32   -2.274  3.395   2.274   -0.001     0.000      0.004
H33   0.005   3.128   1.372   -0.006     -0.006     -0.002